**Calculated bond dissociation enthalpies (isolated molecules, 298.15 K, machine-learned potential, ±0.5 kcal/mol)**

**CC(C)N1CCN([N+](=O)[O-])CC1**

bond: radicals formed; bond dissociation enthalpy (kcal/mol)
C-H: [CH2]C(C)N1CCN([N+](=O)[O-])CC1 + hydrogen atom ([H]); 101.5
C-H: CC(C)N1[CH]CN([N+](=O)[O-])CC1 + hydrogen atom ([H]); 95.1
C-H: CC(C)N1C[CH]N([N+](=O)[O-])CC1 + hydrogen atom ([H]); 94.3
C-H: C[C](C)N1CCN([N+](=O)[O-])CC1 + hydrogen atom ([H]); 92.8
C-C: methyl radical ([CH3]) + C[CH]N1CCN([N+](=O)[O-])CC1; 81.9
C-N: isopropyl radical (C[CH]C) + O=[N+]([O-])N1CC[N]CC1; 79.4
N-N: CC(C)N1CC[N]CC1 + O=[N+][O-]; 49.0

**C=Cc1ncccc1OC(C)=O**

C-H: C=Cc1nc[c]cc1OC(C)=O + hydrogen atom ([H]); 113.6
C-H: C=Cc1ncc[c]c1OC(C)=O + hydrogen atom ([H]); 113.5
C-C: vinyl radical ([CH]=C) + CC(=O)Oc1[c]nccc1; 112.9
C-H: [CH]=Cc1ncccc1OC(C)=O + hydrogen atom ([H]); 111.3
C-H: C=Cc1n[c]ccc1OC(C)=O + hydrogen atom ([H]); 107.4
C-H: C=[C]c1ncccc1OC(C)=O + hydrogen atom ([H]); 105.2
C-O: C=Cc1[c]cccn1 + CC([O])=O; 98.8
C-H: [CH2]C(=O)Oc1cccnc1C=C + hydrogen atom ([H]); 98.6
C-C: C=Cc1ncccc1O[C]=O + methyl radical ([CH3]); 94.4
C-O: C=Cc1ncccc1[O] + acetyl radical (C[C]=O); 73.4

**COc1cccc(CCN)c1**

C-H: COc1cc[c]c(CCN)c1 + hydrogen atom ([H]); 113.5
C-H: COc1[c]ccc(CCN)c1 + hydrogen atom ([H]); 112.9
C-H: COc1[c]c(CCN)ccc1 + hydrogen atom ([H]); 112.5
C-H: COc1c[c]cc(CCN)c1 + hydrogen atom ([H]); 112.4
C-C: COc1c[c]ccc1 + [CH2]CN; 103.7
C-O: methoxy radical (C[O]) + NCCc1c[c]ccc1; 101.7
N-H: COc1cccc(CC[NH])c1 + hydrogen atom ([H]); 100.7
C-H: [CH2]Oc1cccc(CCN)c1 + hydrogen atom ([H]); 97.6
C-H: COc1cccc(C[CH]N)c1 + hydrogen atom ([H]); 92.1
C-H: COc1cccc([CH]CN)c1 + hydrogen atom ([H]); 89.7
C-N: [CH2]Cc1cccc(OC)c1 + amino radical ([NH2]); 86.8
C-C: [CH2]c1cccc(OC)c1 + [CH2]N; 71.0
C-O: methyl radical ([CH3]) + NCCc1cccc([O])c1; 65.1